## Vibrations, calculated (isolated molecules, harmonic)

### CC(=O)N[C@@H]1CCC[C@@H](N(C)C)C1, C10H20N2O

Harmonic vibrations (cm^-1): 34, 51, 56, 67, 90, 126, 170, 230, 236, 258, 279, 351, 363, 376, 397, 417, 430, 474, 497, 518, 536, 615, 648, 685, 800, 815, 870, 896, 913, 928, 973, 995, 1017, 1035, 1054, 1058, 1070, 1077, 1115, 1120, 1142, 1146, 1163, 1189, 1223, 1243, 1266, 1272, 1294, 1312, 1327, 1349, 1366, 1368, 1381, 1395, 1400, 1405, 1414, 1441, 1475, 1478, 1486, 1489, 1494, 1496, 1499, 1504, 1515, 1517, 1535, 1546, 1745, 2899, 2930, 2938, 3006, 3018, 3036, 3045, 3053, 3085, 3087, 3090, 3091, 3097, 3100, 3103, 3131, 3134, 3138, 3156, 3637
Zero-point energy: 785 kJ/mol
Entropy at 298.15 K (vibrations below 60 cm^-1 counted as 60): 497.8 J/(mol K)
Rotational constants (GHz): 1.441, 0.439, 0.396

### CC(=O)N[C@@H]1CCC[C@H](N(C)C)C1, C10H20N2O

Harmonic vibrations (cm^-1): 41, 50, 60, 71, 98, 125, 190, 207, 250, 257, 272, 298, 317, 351, 371, 393, 433, 462, 466, 484, 539, 559, 627, 660, 802, 857, 873, 890, 925, 948, 960, 992, 1010, 1052, 1059, 1066, 1078, 1087, 1115, 1124, 1142, 1160, 1170, 1193, 1220, 1250, 1261, 1292, 1299, 1305, 1319, 1340, 1354, 1382, 1382, 1391, 1400, 1413, 1420, 1445, 1473, 1479, 1486, 1489, 1492, 1495, 1497, 1504, 1509, 1514, 1525, 1546, 1740, 2953, 2959, 3002, 3006, 3021, 3027, 3032, 3054, 3056, 3071, 3077, 3077, 3084, 3093, 3097, 3119, 3127, 3137, 3153, 3646
Zero-point energy: 784 kJ/mol
Entropy at 298.15 K (vibrations below 60 cm^-1 counted as 60): 501.7 J/(mol K)
Rotational constants (GHz): 1.139, 0.469, 0.376

### C[C@@H]1[C@@H](/N=N/c2ncnnc2B(O)O)C[C@@H]1S(N)(=O)=O, C8H13BN6O4S

Harmonic vibrations (cm^-1): 20, 32, 41, 57, 75, 84, 94, 117, 154, 168, 197, 205, 228, 234, 260, 269, 304, 330, 339, 375, 378, 410, 419, 456, 473, 512, 535, 570, 579, 583, 619, 624, 641, 679, 700, 708, 724, 758, 813, 862, 893, 906, 935, 936, 977, 981, 1015, 1019, 1052, 1076, 1082, 1086, 1093, 1114, 1128, 1152, 1179, 1185, 1194, 1229, 1248, 1263, 1279, 1285, 1301, 1314, 1353, 1385, 1399, 1403, 1420, 1443, 1474, 1478, 1501, 1516, 1544, 1587, 1589, 1592, 3049, 3071, 3085, 3100, 3115, 3128, 3136, 3151, 3210, 3539, 3652, 3760, 3840
Zero-point energy: 646 kJ/mol
Entropy at 298.15 K (vibrations below 60 cm^-1 counted as 60): 598.6 J/(mol K)
Rotational constants (GHz): 0.777, 0.140, 0.126